**Conformers, computed (gas phase, atoms numbered as in the SMILES, hydrogens last, from a machine-learned potential, ±0.004 eV)**

CC(C)(CO)C[N+](=O)[O-]:

conformer  shape                                                                                                   energy above the lowest (eV)
1          C1-C2-C4-O5 -66°; C2-C4-O5-H18 -85°; C1-C2-C6-N7 174°; C2-C6-N7-O8 95°; hydrogen bond O5-H···O9 2.19 Å  0.000
2          C1-C2-C4-O5 62°; C2-C4-O5-H18 -75°; C1-C2-C6-N7 62°; C2-C6-N7-O8 92°                                    0.101
3          C1-C2-C4-O5 177°; C2-C4-O5-H18 176°; C1-C2-C6-N7 58°; C2-C6-N7-O8 86°                                   0.104
4          C1-C2-C4-O5 -60°; C2-C4-O5-H18 -89°; C1-C2-C6-N7 171°; C2-C6-N7-O8 -95°                                 0.142

CCO[C@@H]1CC[C@@H]1S(=O)(=O)Nc1nsnc1B(O)O:

conformer  shape                                                                                                                            energy above the lowest (eV)
1          C1-C2-O3-C4 -178°; C2-O3-C4-C5 -69°; C6-C7-S8-O9 84°; C7-S8-N11-C12 -53°; S8-N11-C12-N13 -14°; hydrogen bond N11-H···O18 2.18 Å  0.000
2          C1-C2-O3-C4 -171°; C2-O3-C4-C5 -168°; C6-C7-S8-O9 59°; C7-S8-N11-C12 87°; S8-N11-C12-N13 -3°; hydrogen bond N11-H···O19 2.12 Å   0.003
3          C1-C2-O3-C4 84°; C2-O3-C4-C5 -173°; C6-C7-S8-O9 -37°; C7-S8-N11-C12 79°; S8-N11-C12-N13 -29°; hydrogen bond N11-H···O19 2.13 Å   0.059
4          C1-C2-O3-C4 84°; C2-O3-C4-C5 -168°; C6-C7-S8-O9 -169°; C7-S8-N11-C12 85°; S8-N11-C12-N13 0°; hydrogen bond N11-H···O19 2.13 Å    0.078
5          C1-C2-O3-C4 178°; C2-O3-C4-C5 -70°; C6-C7-S8-O9 -40°; C7-S8-N11-C12 81°; S8-N11-C12-N13 -33°; hydrogen bond N11-H···O19 2.14 Å   0.095

C[Si](C)(C)[C@@]12CCCCc3cncnc3[C@@H]1CCCC2:

conformer  shape                                                                           energy above the lowest (eV)
1          C1-Si2-C5-C6 -57°; Si2 on C5 equatorial; C6 on C5 axial; C15 on C16 equatorial  0.000
2          C1-Si2-C5-C6 147°; Si2 on C5 axial; C6 on C5 equatorial; C15 on C16 axial       0.019
3          C1-Si2-C5-C6 157°; Si2 on C5 equatorial; C6 on C5 axial; C15 on C16 equatorial  0.025
4          C1-Si2-C5-C6 78°; Si2 on C5 axial; C6 on C5 equatorial; C15 on C16 axial        0.101

C(=C(/Oc1ccccc1)C1CC1)/C1CC1:

conformer  shape                                                                        energy above the lowest (eV)
1          C1-C2-O3-C4 78°; C2-O3-C4-C5 -178°; C1-C2-C10-C11 142°; C2-C1-C13-C14 -138°  0.000
2          C1-C2-O3-C4 60°; C2-O3-C4-C5 22°; C1-C2-C10-C11 147°; C2-C1-C13-C14 118°     0.048
3          C1-C2-O3-C4 115°; C2-O3-C4-C5 158°; C1-C2-C10-C11 25°; C2-C1-C13-C14 -149°   0.060
4          C1-C2-O3-C4 91°; C2-O3-C4-C5 -19°; C1-C2-C10-C11 -95°; C2-C1-C13-C14 -143°   0.068
5          C1-C2-O3-C4 120°; C2-O3-C4-C5 156°; C1-C2-C10-C11 27°; C2-C1-C13-C14 38°     0.129

C(=C(\Oc1ccccc1)C1CC1)/C1CC1:

conformer  shape                                                                         energy above the lowest (eV)
1          C1-C2-O3-C4 -126°; C2-O3-C4-C5 27°; C1-C2-C10-C11 -131°; C2-C1-C13-C14 -148°  0.000
2          C1-C2-O3-C4 90°; C2-O3-C4-C5 178°; C1-C2-C10-C11 134°; C2-C1-C13-C14 -52°     0.009
3          C1-C2-O3-C4 -97°; C2-O3-C4-C5 19°; C1-C2-C10-C11 47°; C2-C1-C13-C14 -141°     0.060
4          C1-C2-O3-C4 135°; C2-O3-C4-C5 -35°; C1-C2-C10-C11 56°; C2-C1-C13-C14 121°     0.078

C#C[C@@H]1CCC[C@@H]1O:

conformer  shape               energy above the lowest (eV)
1          C6-C7-O8-H18 -165°  0.000
2          C6-C7-O8-H18 -67°   0.051
3          C6-C7-O8-H18 66°    0.130
4          C6-C7-O8-H18 180°   0.148